Vibrations, computed (isolated molecules, harmonic):

CO[C@@](O)(CCCl)C1CCC1, C8H15ClO2

Harmonic vibrations (cm^-1): 43, 87, 104, 122, 155, 168, 207, 222, 265, 311, 324, 373, 420, 439, 478, 571, 590, 652, 675, 748, 787, 872, 897, 912, 923, 945, 964, 1000, 1022, 1046, 1092, 1104, 1131, 1154, 1184, 1203, 1205, 1223, 1236, 1254, 1265, 1265, 1274, 1287, 1296, 1337, 1359, 1382, 1448, 1465, 1474, 1482, 1485, 1491, 1508, 1517, 1522, 3033, 3044, 3061, 3064, 3067, 3077, 3106, 3106, 3113, 3117, 3129, 3142, 3142, 3180, 3770
Zero-point energy: 141.7 kcal/mol
Entropy at 298.15 K (vibrations below 60 cm^-1 counted as 60): 451.2 J/(mol K)
Rotational constants (GHz): 1.622, 0.576, 0.502

CP(C)C(=C=O)C[SiH3], C5H11OPSi

Harmonic vibrations (cm^-1): 28, 44, 93, 111, 146, 182, 216, 224, 240, 253, 322, 355, 496, 525, 552, 595, 683, 718, 722, 755, 834, 839, 890, 916, 943, 962, 967, 974, 1030, 1179, 1215, 1320, 1334, 1368, 1444, 1464, 1469, 1478, 1480, 2147, 2244, 2250, 2251, 3024, 3027, 3040, 3094, 3110, 3112, 3130, 3133
Zero-point energy: 90.0 kcal/mol
Entropy at 298.15 K (vibrations below 60 cm^-1 counted as 60): 444.1 J/(mol K)
Rotational constants (GHz): 1.823, 0.959, 0.788

OB(O)c1ncc(CNc2cccc3cncnc23)o1, C12H11BN4O3

Harmonic vibrations (cm^-1): 16, 17, 38, 74, 92, 118, 122, 175, 183, 199, 237, 269, 299, 335, 402, 420, 452, 474, 479, 516, 522, 535, 570, 588, 607, 625, 632, 642, 652, 667, 723, 748, 752, 765, 823, 830, 855, 874, 890, 945, 958, 981, 1003, 1008, 1015, 1020, 1056, 1060, 1091, 1121, 1136, 1165, 1186, 1204, 1228, 1232, 1266, 1291, 1298, 1307, 1367, 1387, 1411, 1420, 1430, 1437, 1468, 1484, 1494, 1506, 1561, 1572, 1616, 1633, 1638, 1660, 3038, 3091, 3154, 3186, 3194, 3198, 3208, 3274, 3605, 3821, 3859
Zero-point energy: 146.5 kcal/mol
Entropy at 298.15 K (vibrations below 60 cm^-1 counted as 60): 542.1 J/(mol K)
Rotational constants (GHz): 0.909, 0.144, 0.140